Geometry of CC(C)c1ccc2ccc(Br)nc2c1, C12H12BrN (calculated, gas phase, Å, at the energy minimum)

Rotational constants (GHz): 1.414, 0.211, 0.191

26
CC(C)c1ccc2ccc(Br)nc2c1 C12H12BrN
H -0.1036 -4.2667 -0.0023
H -1.4836 -2.3357 0.6771
H -0.1731 -3.0759 -1.3077
H 1.2723 -3.2090 -0.3057
C 0.0983 -2.5052 2.1039
C 0.8086 3.1349 -0.9571
N -1.8357 2.2210 -0.7452
H 1.1850 -2.4292 2.1578
H -0.1809 -3.5106 2.4188
C 0.1827 -3.2563 -0.2943
Br -2.9961 4.5840 -1.5135
H -0.3251 -1.7923 2.8101
C -1.5438 3.4279 -1.1142
C -0.0802 -0.8234 0.2533
C 1.2688 -0.3926 0.1586
H 2.6135 1.2005 -0.2988
H 2.0649 -1.0844 0.3987
C 1.5811 0.8829 -0.2302
H -0.1022 4.9847 -1.5607
C 0.5567 1.8047 -0.5482
C -1.0839 0.0642 -0.0524
C -0.7908 1.3862 -0.4559
C -0.3961 -2.2354 0.6838
H 1.8286 3.4871 -1.0382
H -2.1249 -0.2241 0.0079
C -0.2401 3.9628 -1.2455